Vibrations, computed (isolated molecules, harmonic):

C/C=C\P(C)C, C5H11P

Frequencies (harmonic, cm-1): 37, 157, 175, 190, 208, 218, 238, 296, 413, 524, 687, 698, 724, 736, 830, 891, 924, 938, 968, 997, 1072, 1088, 1246, 1314, 1327, 1382, 1419, 1467, 1468, 1477, 1482, 1490, 1496, 1670, 3023, 3025, 3035, 3094, 3096, 3111, 3111, 3128, 3129, 3130, 3144
Zero-point energy: 384 kJ/mol
Entropy at 298.15 K (vibrations below 60 cm^-1 counted as 60): 377.7 J/(mol K)
Rotational constants (GHz): 4.805, 1.636, 1.501

C/C=C/[S@@](C)=O, C4H8OS

Frequencies (harmonic, cm-1): 106, 158, 176, 209, 234, 304, 352, 386, 505, 693, 745, 763, 948, 960, 975, 981, 1073, 1106, 1126, 1238, 1320, 1330, 1417, 1454, 1472, 1490, 1496, 1688, 3039, 3044, 3104, 3127, 3151, 3159, 3160, 3169
Zero-point energy: 297 kJ/mol
Entropy at 298.15 K (vibrations below 60 cm^-1 counted as 60): 357.1 J/(mol K)
Rotational constants (GHz): 6.056, 1.659, 1.457

C/C=C\[S@@](C)=O, C4H8OS

Frequencies (harmonic, cm-1): 41, 154, 188, 211, 230, 297, 367, 442, 517, 686, 719, 778, 938, 952, 971, 980, 1072, 1085, 1113, 1234, 1329, 1373, 1422, 1453, 1472, 1492, 1495, 1679, 3042, 3042, 3103, 3136, 3150, 3150, 3155, 3165
Zero-point energy: 297 kJ/mol
Entropy at 298.15 K (vibrations below 60 cm^-1 counted as 60): 360.2 J/(mol K)
Rotational constants (GHz): 5.336, 1.798, 1.661

C/C=C/c1ccc(Cl)cc1, C9H9Cl

Frequencies (harmonic, cm-1): 29, 89, 125, 183, 203, 282, 304, 354, 404, 414, 495, 509, 642, 696, 713, 796, 835, 839, 859, 959, 963, 980, 990, 1033, 1066, 1117, 1122, 1133, 1199, 1234, 1297, 1325, 1334, 1353, 1418, 1437, 1488, 1500, 1532, 1614, 1644, 1711, 3032, 3092, 3122, 3140, 3155, 3181, 3194, 3214, 3215
Zero-point energy: 398 kJ/mol
Entropy at 298.15 K (vibrations below 60 cm^-1 counted as 60): 404.8 J/(mol K)
Rotational constants (GHz): 4.852, 0.454, 0.417

C/C=C/c1ccc(N)cc1, C9H11N

Frequencies (harmonic, cm-1): 26, 100, 137, 187, 214, 274, 328, 350, 377, 414, 426, 514, 567, 636, 653, 723, 794, 803, 825, 849, 862, 950, 962, 969, 989, 1032, 1065, 1089, 1127, 1146, 1199, 1238, 1303, 1314, 1333, 1355, 1361, 1418, 1470, 1488, 1502, 1559, 1628, 1656, 1673, 1710, 3029, 3087, 3117, 3132, 3153, 3168, 3171, 3185, 3194, 3565, 3667
Zero-point energy: 467 kJ/mol
Entropy at 298.15 K (vibrations below 60 cm^-1 counted as 60): 402.9 J/(mol K)
Rotational constants (GHz): 4.893, 0.613, 0.547

C/C=C\c1ccc(N)cc1, C9H11N

Frequencies (harmonic, cm-1): 50, 104, 142, 216, 245, 271, 318, 384, 418, 428, 458, 524, 618, 633, 658, 704, 753, 784, 831, 849, 856, 946, 958, 975, 990, 1033, 1061, 1086, 1102, 1145, 1199, 1220, 1267, 1307, 1336, 1356, 1405, 1444, 1466, 1498, 1501, 1558, 1625, 1656, 1673, 1697, 3029, 3090, 3125, 3140, 3163, 3167, 3171, 3184, 3202, 3569, 3672
Zero-point energy: 468 kJ/mol
Entropy at 298.15 K (vibrations below 60 cm^-1 counted as 60): 398.3 J/(mol K)
Rotational constants (GHz): 3.494, 0.749, 0.643